Calculated geometry (gas phase, Å, at the energy minimum)

CO[C@]1(C=O)[C@H](F)[C@@]2(O)CC[C@@H](P(C)C)[C@H](F)[C@]21P(C)C, C14H24F2O3P2:

Rotational constants (GHz): 0.423, 0.211, 0.195

45
C14H24F2O3P2
C -0.536 1.374 -1.057
C 2.034 2.122 0.617
H -0.572 -3.632 -2.487
C 0.334 -1.349 -1.012
C 0.432 -0.576 -2.346
C -0.133 0.736 0.337
H 2.510 1.723 1.532
H 1.358 -0.838 -2.864
O 0.162 2.610 1.962
H -1.570 -1.946 1.138
C -1.085 0.148 3.080
H 1.596 4.121 2.101
H -2.436 1.591 -0.846
F 0.936 -1.193 1.308
H -0.706 -1.624 -0.841
C 0.516 3.973 2.169
H 0.416 3.419 -1.166
C -2.299 -1.157 0.962
H -0.518 -3.960 0.076
H 0.928 -4.982 0.016
O -1.848 1.190 -1.500
H 0.842 -4.683 -2.676
H 0.092 1.438 -3.080
H 1.404 1.307 -1.927
H 1.818 -0.119 -0.108
C -0.186 2.778 -0.525
O 2.687 2.520 -0.316
H -2.653 -1.190 -0.067
P 1.349 -2.902 -1.129
C 0.570 -3.961 0.154
C 0.515 -3.648 -2.590
H 0.796 -3.132 -3.505
H -0.391 -0.889 -2.987
H 0.187 4.221 3.173
H 0.015 4.620 1.451
F -1.317 3.467 -0.146
H -3.157 -1.326 1.615
H -0.393 -0.689 3.107
P -1.687 0.523 1.387
C 0.403 0.942 -2.160
H 0.860 -3.626 1.147
H -1.972 -0.104 3.662
H -0.623 1.027 3.516
C 0.518 2.130 0.696
C 0.803 -0.455 0.128

CO[C@]1(C=O)[C@H](F)[C@@]2(O)CC[C@@H](P(C)C)[C@@H](F)[C@@]21P(C)C, C14H24F2O3P2:

Rotational constants (GHz): 0.427, 0.208, 0.193

45
C14H24F2O3P2
C 3.862 0.974 -1.016
O 2.492 0.912 -0.600
H -3.226 3.950 1.259
C -0.234 0.976 0.340
C 3.009 -0.826 0.932
C 0.318 -0.711 -1.366
H 3.218 -0.060 1.700
H 4.028 1.998 -1.336
H -1.072 -2.347 -1.246
C -1.628 0.918 -0.351
H 0.330 1.810 -0.069
H 1.729 -2.377 -0.964
H -4.745 0.851 -0.730
O 0.366 0.418 -2.224
H 1.597 -3.252 0.998
H -2.536 -1.030 -0.093
O 3.518 -1.918 0.971
H -3.900 2.253 -1.422
H -1.550 3.451 1.491
H 1.747 -1.571 2.926
C 1.717 -1.349 -1.310
C 0.710 -1.240 2.941
C -2.099 -0.452 -0.907
H 0.149 -3.860 1.805
H 4.535 0.751 -0.187
C -2.416 3.354 0.840
H -1.203 -1.360 -2.700
C 2.069 -0.367 -0.155
H 0.192 -1.810 3.713
F -0.351 1.260 1.711
H -2.902 -0.242 -1.612
H -5.045 2.459 -0.084
F 2.474 -1.256 -2.449
H 4.055 0.289 -1.837
C -1.027 -1.328 -1.626
P -2.958 1.597 0.767
H 1.190 0.890 -2.055
H -2.172 3.745 -0.150
P -0.212 -1.561 1.381
C 0.522 -0.326 0.140
C 0.510 -3.214 1.002
H 0.652 -0.189 3.205
H 0.120 -3.617 0.069
C -4.278 1.806 -0.500
H -1.555 1.601 -1.199

C[S@](=O)/C(=C/C(=O)O)C1CC1, C7H10O3S:

Rotational constants (GHz): 1.220, 0.751, 0.527

21
C7H10O3S
C 0.494 -0.809 -0.630
C 1.484 -1.839 -0.126
H 0.013 2.229 0.992
C -2.489 -0.303 0.746
O 1.804 1.560 -1.718
H -2.705 0.693 0.367
H 1.920 3.795 -1.380
C 0.065 0.269 0.279
H -2.379 -1.019 -0.065
H -0.546 -2.509 0.407
H -3.260 -0.624 1.441
S -0.959 -0.188 1.693
H 2.275 -2.120 -0.803
O -1.102 1.003 2.556
C 0.391 1.566 0.224
H 1.763 -1.778 0.915
H 0.657 -0.487 -1.646
C 0.081 -2.250 -0.433
H -0.103 -2.822 -1.329
C 1.246 2.149 -0.823
O 1.348 3.485 -0.668

C[S@](=O)/C(=C\C(=O)O)C1CC1, C7H10O3S:

Rotational constants (GHz): 1.110, 0.852, 0.550

21
C7H10O3S
H -3.200 -0.183 1.718
H 2.248 -2.210 2.876
C -0.051 0.968 -1.154
H 2.138 1.008 -1.497
H 1.200 2.199 -2.511
O 0.246 -1.165 2.670
H -0.325 0.340 -3.267
C 0.063 0.324 0.164
H 0.623 -0.841 -2.248
H 1.785 -0.834 -0.214
S -1.167 0.934 1.368
H -0.858 1.682 -1.222
H -2.595 -0.446 0.060
C -2.328 -0.424 1.115
C 1.018 -0.560 0.499
C 0.294 0.177 -2.398
C 1.196 1.277 -1.952
O -1.795 2.119 0.737
C 1.104 -1.187 1.818
H -1.875 -1.353 1.446
O 2.279 -1.825 1.992

CS/C=N/OC(=O)CCF, C5H8FNO2S:

Rotational constants (GHz): 4.718, 0.346, 0.325

18
C5H8FNO2S
O -0.269 1.018 -1.139
H 0.223 -1.858 2.206
S -2.133 -1.855 2.704
H -4.310 -1.110 2.260
H -3.360 -1.188 0.752
C -0.699 -1.406 1.852
N -0.734 -0.590 0.870
H 1.872 2.494 -2.033
H -3.124 0.166 1.874
H 2.701 0.908 -0.283
H 2.460 -0.439 -1.377
C 2.091 0.552 -1.113
H 1.632 1.135 -3.143
O 0.596 -0.427 0.389
C 0.661 0.440 -0.660
F 3.539 1.562 -2.666
C 2.206 1.492 -2.291
C -3.352 -0.893 1.797

CS/C=N\OC(=O)CCF, C5H8FNO2S:

Rotational constants (GHz): 3.659, 0.394, 0.358

18
C5H8FNO2S
H -1.189 1.078 1.669
F -1.819 0.494 4.135
C -0.644 0.248 2.115
C -0.535 0.420 3.613
H -1.205 -0.651 1.868
O 1.751 0.229 2.128
O 0.822 0.006 0.154
H 0.147 -1.408 -4.350
N -0.432 -0.056 -0.499
C -0.233 -0.199 -1.753
H -0.029 -0.422 4.078
H -0.011 1.336 3.874
H 0.137 0.369 -4.547
H 1.611 -0.557 -4.858
S 1.308 -0.301 -2.541
H -1.129 -0.259 -2.358
C 0.722 -0.493 -4.238
C 0.728 0.166 1.510